**Conformers, calculated (gas phase, atoms numbered as in the SMILES, hydrogens last, ±0.4 kJ/mol)**

N#C[C@H]1CO[C@@H]2N[C@H](S)[C@H]2C1

| conformer | shape | ΔE (kJ/mol) |
| --- | --- | --- |
| 1 | N7-C8-S9-H18 -50°; C2 on C3 equatorial; N7 on C6 equatorial; C8 on C10 equatorial | 0.0 |
| 2 | N7-C8-S9-H18 156°; C2 on C3 equatorial; N7 on C6 equatorial; C8 on C10 equatorial | 6.3 |
| 3 | N7-C8-S9-H18 97°; C2 on C3 equatorial; N7 on C6 equatorial; C8 on C10 equatorial | 6.4 |
| 4 | N7-C8-S9-H18 78°; C2 on C3 equatorial; N7 on C6 equatorial; C8 on C10 equatorial | 18.3 |
| 5 | N7-C8-S9-H18 -68°; C2 on C3 equatorial; N7 on C6 equatorial; C8 on C10 equatorial | 20.0 |

C=C(C)CN(C=O)CCC

| conformer | shape | ΔE (kJ/mol) |
| --- | --- | --- |
| 1 | C1-C2-C4-N5 123°; C2-C4-N5-C6 114°; C4-N5-C6-O7 0°; C4-N5-C8-C9 -67°; N5-C8-C9-C10 -58° | 0.0 |
| 2 | C1-C2-C4-N5 -122°; C2-C4-N5-C6 -114°; C4-N5-C6-O7 -2°; C4-N5-C8-C9 70°; N5-C8-C9-C10 -180° | 1.7 |
| 3 | C1-C2-C4-N5 -119°; C2-C4-N5-C6 -110°; C4-N5-C6-O7 178°; C4-N5-C8-C9 -97°; N5-C8-C9-C10 -178° | 2.2 |
| 4 | C1-C2-C4-N5 -8°; C2-C4-N5-C6 102°; C4-N5-C6-O7 -180°; C4-N5-C8-C9 -91°; N5-C8-C9-C10 -180° | 3.4 |
| 5 | C1-C2-C4-N5 -8°; C2-C4-N5-C6 97°; C4-N5-C6-O7 -175°; C4-N5-C8-C9 -107°; N5-C8-C9-C10 61° | 4.4 |

C1CS[C@H]2SCO[C@H]2C1

| conformer | shape | ΔE (kJ/mol) |
| --- | --- | --- |
| 1 | S5 on C4 axial; O7 on C8 equatorial | 0.0 |
| 2 | differs in other angles | 3.9 |
| 3 | differs in other angles | 12.2 |

C[P@](C[N+](=O)[O-])n1cc(/C=N/O)nc1OC(=O)[C@H]1CCCN1

| conformer | shape | ΔE (kJ/mol) |
| --- | --- | --- |
| 1 | C1-P2-C3-N4 -35°; P2-C3-N4-O5 88°; C1-P2-N7-C8 35°; C8-C9-C10-N11 -3°; C10-N11-O12-H30 -179° | 0.0 |
| 2 | C1-P2-C3-N4 57°; P2-C3-N4-O5 65°; C1-P2-N7-C8 38°; C8-C9-C10-N11 1°; C10-N11-O12-H30 -180° | 4.8 |
| 3 | C1-P2-C3-N4 93°; P2-C3-N4-O5 -45°; C1-P2-N7-C8 53°; C8-C9-C10-N11 0°; C10-N11-O12-H30 179° | 6.5 |
| 4 | C1-P2-C3-N4 92°; P2-C3-N4-O5 -49°; C1-P2-N7-C8 52°; C8-C9-C10-N11 180°; C10-N11-O12-H30 -180° | 15.1 |
| 5 | C1-P2-C3-N4 93°; P2-C3-N4-O5 -37°; C1-P2-N7-C8 -126°; C8-C9-C10-N11 -180°; C10-N11-O12-H30 -180° | 19.1 |

C[P@](C[N+](=O)[O-])n1cc(/C=N/O)nc1OC(=O)[C@@H]1CCCN1

| conformer | shape | ΔE (kJ/mol) |
| --- | --- | --- |
| 1 | C1-P2-C3-N4 -48°; P2-C3-N4-O5 -102°; C1-P2-N7-C8 42°; C8-C9-C10-N11 -1°; C10-N11-O12-H30 -179°; hydrogen bond N22-H···O17 2.23 Å | 0.0 |
| 2 | C1-P2-C3-N4 89°; P2-C3-N4-O5 -29°; C1-P2-N7-C8 -116°; C8-C9-C10-N11 0°; C10-N11-O12-H30 -179° | 0.7 |
| 3 | C1-P2-C3-N4 -44°; P2-C3-N4-O5 -105°; C1-P2-N7-C8 -129°; C8-C9-C10-N11 1°; C10-N11-O12-H30 -180° | 4.5 |
| 4 | C1-P2-C3-N4 75°; P2-C3-N4-O5 -98°; C1-P2-N7-C8 38°; C8-C9-C10-N11 180°; C10-N11-O12-H30 180° | 5.7 |
| 5 | C1-P2-C3-N4 -52°; P2-C3-N4-O5 74°; C1-P2-N7-C8 43°; C8-C9-C10-N11 0°; C10-N11-O12-H30 -180° | 10.0 |

C[P@](C[N+](=O)[O-])n1cc(/C=N\O)nc1OC(=O)[C@H]1CCCN1

| conformer | shape | ΔE (kJ/mol) |
| --- | --- | --- |
| 1 | C1-P2-C3-N4 86°; P2-C3-N4-O5 -30°; C1-P2-N7-C8 -124°; C8-C9-C10-N11 0°; C10-N11-O12-H30 -180° | 0.0 |
| 2 | C1-P2-C3-N4 -25°; P2-C3-N4-O5 93°; C1-P2-N7-C8 34°; C8-C9-C10-N11 0°; C10-N11-O12-H30 178° | 2.6 |
| 3 | C1-P2-C3-N4 -33°; P2-C3-N4-O5 -93°; C1-P2-N7-C8 -141°; C8-C9-C10-N11 -1°; C10-N11-O12-H30 -180° | 4.6 |
| 4 | C1-P2-C3-N4 -31°; P2-C3-N4-O5 85°; C1-P2-N7-C8 42°; C8-C9-C10-N11 0°; C10-N11-O12-H30 179° | 7.3 |
| 5 | C1-P2-C3-N4 -51°; P2-C3-N4-O5 -102°; C1-P2-N7-C8 41°; C8-C9-C10-N11 -1°; C10-N11-O12-H30 179° | 7.5 |